Torsional profiles (calculated, gas phase, the rest relaxed at each angle, atoms numbered as in the SMILES, hydrogens last, from a machine-learned potential, ±0.4 kJ/mol):

CC(C)C=C=C[N+](=O)[O-]

C5-C6-N7-O8 angle (degrees),relative energy (kJ/mol)
0,0.0
15,1.2
30,4.5
45,9.3
60,15.0
75,20.1
90,22.4
105,20.4
120,15.2
135,9.3
150,4.4
165,1.2
180,0.0
195,1.2
210,4.4
225,9.3
240,15.2
255,20.4
270,22.4
285,20.1
300,15.0
315,9.3
330,4.5
345,1.2

NC[C@@H]1C=COC1

N1-C2-C3-C4 angle (degrees),relative energy (kJ/mol)
0,21.7
15,18.2
30,13.7
45,9.9
60,13.3
75,16.9
90,22.7
105,27.9
120,28.0
135,20.8
150,10.6
165,3.5
180,0.0
195,3.1
210,12.8
225,18.4
240,19.4
255,15.2
270,9.3
285,5.1
300,2.5
315,8.7
330,15.2
345,20.6